# Conformers, computed (gas phase, atoms numbered as in the SMILES, hydrogens last, machine-learned potential, ±0.004 eV)

## CC(=O)CC1=C[C@@H](C(C)=O)C1

conformer: shape, relative energy (eV)
- 1: C1-C2-C4-C5 179°; C2-C4-C5-C6 -111°; C6-C7-C8-C9 33°, 0.000
- 2: C1-C2-C4-C5 51°; C2-C4-C5-C6 -115°; C6-C7-C8-C9 -96°, 0.017
- 3: C1-C2-C4-C5 -48°; C2-C4-C5-C6 -91°; C6-C7-C8-C9 -91°, 0.043
- 4: C1-C2-C4-C5 -82°; C2-C4-C5-C6 114°; C6-C7-C8-C9 33°, 0.048
- 5: C1-C2-C4-C5 -88°; C2-C4-C5-C6 111°; C6-C7-C8-C9 -82°, 0.050

## C[Si](C)(C)c1ccc(/N=N/C#Cc2cccc3ccncc23)nn1

- 1: C1-Si2-C5-C6 0°; C7-C8-N9-N10 4°, 0.000
- 2: C1-Si2-C5-C6 -3°; C7-C8-N9-N10 -3°, 0.014
- 3: C1-Si2-C5-C6 -4°; C7-C8-N9-N10 150°, 0.064
- 4: C1-Si2-C5-C6 126°; C7-C8-N9-N10 155°, 0.078
- 5: C1-Si2-C5-C6 178°; C7-C8-N9-N10 150°, 0.097

## C[Si](C)(C)c1ccc(/N=N\C#Cc2cccc3ccncc23)nn1

- 1: C1-Si2-C5-C6 -6°; C7-C8-N9-N10 128°, 0.000
- 2: C1-Si2-C5-C6 116°; C7-C8-N9-N10 132°, 0.000
- 3: C1-Si2-C5-C6 117°; C7-C8-N9-N10 130°, 0.000
- 4: C1-Si2-C5-C6 112°; C7-C8-N9-N10 124°, 0.002

## O/C(=C/Oc1ccccc1)C[C@@H]1CO1

- 1: H15-O1-C2-C3 152°; C2-C3-O4-C5 130°; C3-O4-C5-C6 -14°; O1-C2-C11-C12 60°; C2-C11-C12-C13 26°; hydrogen bond O1-H···O14 1.91 Å, 0.000
- 2: H15-O1-C2-C3 -160°; C2-C3-O4-C5 126°; C3-O4-C5-C6 -13°; O1-C2-C11-C12 -61°; C2-C11-C12-C13 133°; hydrogen bond O1-H···O14 2.00 Å, 0.040
- 3: H15-O1-C2-C3 0°; C2-C3-O4-C5 -112°; C3-O4-C5-C6 -172°; O1-C2-C11-C12 -79°; C2-C11-C12-C13 -95°, 0.129